Bond lengths and angles (calculated, gas phase, atoms numbered as in the SMILES, hydrogens last)

N[C@H](O)C(=O)NC[C@@H]1CO1

bond: length (Å)
- N1-C2: 1.439
- C2-O3: 1.402
- C2-C4: 1.532
- C4=O5: 1.224
- C4-N6: 1.343
- N6-C7: 1.449
- C7-C8: 1.505
- C8-C9: 1.459
- C9-O10: 1.436
- O10-C8: 1.424
- N1-H11: 1.010
- N1-H12: 1.013
- C2-H13: 1.095
- O3-H14: 0.969
- N6-H15: 1.006
- C7-H16: 1.089
- C7-H17: 1.089
- C8-H18: 1.085
- C9-H19: 1.081
- C9-H20: 1.082

angle: value (degrees)
- N1-C2-O3: 113.5
- N1-C2-C4: 110.7
- O3-C2-C4: 108.3
- C2-C4-O5: 120.0
- C2-C4-N6: 115.4
- O5-C4-N6: 124.6
- C4-N6-C7: 121.8
- N6-C7-C8: 111.9
- C7-C8-C9: 120.4
- C7-C8-O10: 114.8
- C9-C8-O10: 59.7
- C8-C9-O10: 58.9
- C9-O10-C8: 61.3

CO[C@](O)(C[C@H]1CO1)SC

bond: length (Å)
- C1-O2: 1.425
- O2-C3: 1.403
- C3-O4: 1.390
- C3-C5: 1.526
- C5-C6: 1.509
- C6-C7: 1.460
- C7-O8: 1.444
- C3-S9: 1.839
- S9-C10: 1.800
- O8-C6: 1.443
- C1-H11: 1.086
- C1-H12: 1.089
- C1-H13: 1.088
- O4-H14: 0.973
- C5-H15: 1.089
- C5-H16: 1.091
- C6-H17: 1.085
- C7-H18: 1.081
- C7-H19: 1.079
- C10-H20: 1.088
- C10-H21: 1.088
- C10-H22: 1.085

angle: value (degrees)
- C1-O2-C3: 115.2
- O2-C3-O4: 113.0
- O2-C3-C5: 106.4
- O2-C3-S9: 106.8
- O4-C3-C5: 112.5
- O4-C3-S9: 108.1
- C5-C3-S9: 109.9
- C3-C5-C6: 116.8
- C5-C6-C7: 125.4
- C5-C6-O8: 117.6
- C7-C6-O8: 59.7
- C6-C7-O8: 59.6
- C7-O8-C6: 60.7
- C3-S9-C10: 100.7